**Calculated isomers (gas phase, 298.15 K, machine-learned potential, ±0.8 kJ/mol)**

C8H10O

isomer,relative enthalpy (kJ/mol)
C=CCO/C=C/C#CC,0.0
C=CCO/C=C\C#CC,4.5

C5H9F3NOP

isomer,relative enthalpy (kJ/mol)
CP(C)[C@H]1N[C@@H]1OC(F)(F)F,0.0
CP(C)[C@H]1N[C@H]1OC(F)(F)F,6.5